Calculated acidities (gas phase, 298.15 K, machine-learned potential, ±0.5 kcal/mol)

**COP(=O)(CCC=O)OC**

{"ion_formed": "COP(=O)(C[CH-]C=O)OC", "atom": "C", "deprotonation_enthalpy_kcal_per_mol": 352.4}

**COP(=O)(CCN)OC**

{"ion_formed": "COP(=O)(CC[NH-])OC", "atom": "N", "deprotonation_enthalpy_kcal_per_mol": 387.2}

**COP(=O)(OC)OCCC(N)=O**

{"ion_formed": "COP(=O)(OC)OCCC([NH-])=O", "atom": "N", "deprotonation_enthalpy_kcal_per_mol": 350.7}

**COP(=O)(OC)OCCNC(C)=O**

{"ion_formed": "COP(=O)(OC)OCC[N-]C(C)=O", "atom": "N", "deprotonation_enthalpy_kcal_per_mol": 351.9}
{"ion_formed": "[CH2-]C(=O)NCCOP(=O)(OC)OC", "atom": "C", "deprotonation_enthalpy_kcal_per_mol": 369.5}